Conformers (calculated, isolated molecules, atoms numbered as in the SMILES, hydrogens last, ±0.1 kcal/mol):

C#C[C@@]1(O)CC[C@@H](C(=O)[N+](=O)[O-])C[C@@H]1NC(C)=O:

conformer	shape	energy above the lowest (kcal/mol)
1	C2-C3-O4-H20 -91°; C6-C7-C8-O9 17°; C7-C8-N10-O11 11°; C13-C14-N15-C16 150°; C14-N15-C16-C17 -170°; C2 on C3 axial; O4 on C3 equatorial; C8 on C7 equatorial; N15 on C14 axial; hydrogen bond O4-H···O18 1.92 Å	0.00
2	C2-C3-O4-H20 -89°; C6-C7-C8-O9 108°; C7-C8-N10-O11 158°; C13-C14-N15-C16 151°; C14-N15-C16-C17 -174°; C2 on C3 axial; O4 on C3 equatorial; C8 on C7 equatorial; N15 on C14 axial; hydrogen bond O4-H···O18 1.97 Å	0.49
3	C2-C3-O4-H20 52°; C6-C7-C8-O9 105°; C7-C8-N10-O11 -11°; C13-C14-N15-C16 72°; C14-N15-C16-C17 169°; C2 on C3 axial; O4 on C3 equatorial; C8 on C7 equatorial; N15 on C14 axial	2.01
4	C2-C3-O4-H20 -90°; C6-C7-C8-O9 -144°; C7-C8-N10-O11 72°; C13-C14-N15-C16 150°; C14-N15-C16-C17 -174°; C2 on C3 axial; O4 on C3 equatorial; C8 on C7 equatorial; N15 on C14 axial; hydrogen bond O4-H···O18 1.95 Å	2.27
5	C2-C3-O4-H20 -75°; C6-C7-C8-O9 107°; C7-C8-N10-O11 163°; C13-C14-N15-C16 -69°; C14-N15-C16-C17 180°; hydrogen bond O4-H···O18 1.76 Å	3.95

C#C[C@@]1(O)CC[C@@H](C(=O)[N+](=O)[O-])C[C@H]1NC(C)=O:

conformer	shape	energy above the lowest (kcal/mol)
1	C2-C3-O4-H20 -112°; C6-C7-C8-O9 14°; C7-C8-N10-O11 -163°; C13-C14-N15-C16 -155°; C14-N15-C16-C17 179°; C2 on C3 axial; O4 on C3 equatorial; C8 on C7 equatorial; N15 on C14 equatorial; hydrogen bond O4-H···O18 1.85 Å	0.00
2	C2-C3-O4-H20 -70°; C6-C7-C8-O9 108°; C7-C8-N10-O11 -17°; C13-C14-N15-C16 -88°; C14-N15-C16-C17 172°; C2 on C3 axial; O4 on C3 equatorial; C8 on C7 equatorial; N15 on C14 equatorial	0.68
3	C2-C3-O4-H20 -70°; C6-C7-C8-O9 12°; C7-C8-N10-O11 22°; C13-C14-N15-C16 -91°; C14-N15-C16-C17 171°; C2 on C3 axial; O4 on C3 equatorial; C8 on C7 equatorial; N15 on C14 equatorial	1.14
4	C2-C3-O4-H20 -111°; C6-C7-C8-O9 -143°; C7-C8-N10-O11 71°; C13-C14-N15-C16 -156°; C14-N15-C16-C17 178°; C2 on C3 axial; O4 on C3 equatorial; C8 on C7 equatorial; N15 on C14 equatorial; hydrogen bond O4-H···O18 1.84 Å	1.29
5	C2-C3-O4-H20 -69°; C6-C7-C8-O9 -91°; C7-C8-N10-O11 109°; C13-C14-N15-C16 -87°; C14-N15-C16-C17 173°; C2 on C3 axial; O4 on C3 equatorial; C8 on C7 equatorial; N15 on C14 equatorial	2.22